Conformers, computed (isolated molecules, atoms numbered as in the SMILES, hydrogens last, ±0.4 kJ/mol)

NC/C=C/C=N\C(N)=O

conformer: shape | relative energy (kJ/mol)
- 1: H10-N1-C2-C3 -66°; N1-C2-C3-C4 -1°; C3-C4-C5-N6 -179°; C5-N6-C7-N8 -123°; N6-C7-N8-H17 -15° | 0.0
- 2: H10-N1-C2-C3 -173°; N1-C2-C3-C4 -127°; C3-C4-C5-N6 179°; C5-N6-C7-N8 -126°; N6-C7-N8-H17 -16° | 0.4
- 3: H10-N1-C2-C3 70°; N1-C2-C3-C4 -129°; C3-C4-C5-N6 -179°; C5-N6-C7-N8 128°; N6-C7-N8-H17 16° | 0.7
- 4: H10-N1-C2-C3 54°; N1-C2-C3-C4 -115°; C3-C4-C5-N6 179°; C5-N6-C7-N8 -127°; N6-C7-N8-H17 -167° | 1.4

NC/C=C\C=N/C(N)=O

- 1: H10-N1-C2-C3 69°; N1-C2-C3-C4 -132°; C3-C4-C5-N6 -178°; C5-N6-C7-N8 -123°; N6-C7-N8-H17 -166° | 0.0
- 2: H10-N1-C2-C3 54°; N1-C2-C3-C4 -123°; C3-C4-C5-N6 -179°; C5-N6-C7-N8 -123°; N6-C7-N8-H17 -16° | 0.4
- 3: H10-N1-C2-C3 -55°; N1-C2-C3-C4 -63°; C3-C4-C5-N6 -179°; C5-N6-C7-N8 -117°; N6-C7-N8-H17 -165° | 4.4

NC/C=C\C=N\C(N)=O

- 1: H10-N1-C2-C3 -69°; N1-C2-C3-C4 124°; C3-C4-C5-N6 179°; C5-N6-C7-N8 -180°; N6-C7-N8-H17 -1° | 0.0
- 2: H10-N1-C2-C3 60°; N1-C2-C3-C4 -80°; C3-C4-C5-N6 21°; C5-N6-C7-N8 177°; N6-C7-N8-H17 -3° | 5.4
- 3: H10-N1-C2-C3 -176°; N1-C2-C3-C4 139°; C3-C4-C5-N6 179°; C5-N6-C7-N8 -175°; N6-C7-N8-H17 -1° | 6.1
- 4: H10-N1-C2-C3 -59°; N1-C2-C3-C4 -65°; C3-C4-C5-N6 180°; C5-N6-C7-N8 170°; N6-C7-N8-H17 3° | 8.1

NC/C=C/C=N/[C@H]1CO1

- 1: H10-N1-C2-C3 -59°; N1-C2-C3-C4 0°; C3-C4-C5-N6 179°; C5-N6-C7-C8 -79° | 0.0
- 2: H10-N1-C2-C3 -174°; N1-C2-C3-C4 -126°; C3-C4-C5-N6 -180°; C5-N6-C7-C8 -77° | 1.0
- 3: H10-N1-C2-C3 53°; N1-C2-C3-C4 -118°; C3-C4-C5-N6 180°; C5-N6-C7-C8 -78° | 1.5
- 4: H10-N1-C2-C3 -68°; N1-C2-C3-C4 -5°; C3-C4-C5-N6 -180°; C5-N6-C7-C8 -79° | 1.7
- 5: H10-N1-C2-C3 -61°; N1-C2-C3-C4 0°; C3-C4-C5-N6 180°; C5-N6-C7-C8 151° | 5.8

NC/C=C/C=N\[C@H]1CO1

- 1: H10-N1-C2-C3 59°; N1-C2-C3-C4 0°; C3-C4-C5-N6 -178°; C5-N6-C7-C8 -104° | 0.0
- 2: H10-N1-C2-C3 175°; N1-C2-C3-C4 127°; C3-C4-C5-N6 -177°; C5-N6-C7-C8 -103° | 1.8
- 3: H10-N1-C2-C3 68°; N1-C2-C3-C4 -127°; C3-C4-C5-N6 -178°; C5-N6-C7-C8 -101° | 1.9
- 4: H10-N1-C2-C3 -177°; N1-C2-C3-C4 1°; C3-C4-C5-N6 180°; C5-N6-C7-C8 -108° | 2.2
- 5: H10-N1-C2-C3 -173°; N1-C2-C3-C4 5°; C3-C4-C5-N6 180°; C5-N6-C7-C8 134° | 5.6

NC/C=C\C=N/[C@H]1CO1

- 1: H10-N1-C2-C3 175°; N1-C2-C3-C4 128°; C3-C4-C5-N6 179°; C5-N6-C7-C8 -107° | 0.0
- 2: H10-N1-C2-C3 -62°; N1-C2-C3-C4 -117°; C3-C4-C5-N6 -176°; C5-N6-C7-C8 -109° | 0.5